Conformers (calculated, gas phase, atoms numbered as in the SMILES, hydrogens last, from a machine-learned potential, ±0.004 eV)

CO/C(CCCO)=N\CB(O)O

conformer: shape | relative energy (eV)
1: C1-O2-C3-C4 -1°; O2-C3-C4-C5 178°; C3-C4-C5-C6 179°; C4-C5-C6-O7 59°; C5-C6-O7-H22 177°; hydrogen bond O11-H···N8 2.10 Å | 0.000
2: C1-O2-C3-C4 -4°; O2-C3-C4-C5 -111°; C3-C4-C5-C6 63°; C4-C5-C6-O7 61°; C5-C6-O7-H22 69°; hydrogen bond O12-H···N8 2.10 Å | 0.024
3: C1-O2-C3-C4 22°; O2-C3-C4-C5 75°; C3-C4-C5-C6 62°; C4-C5-C6-O7 180°; C5-C6-O7-H22 -66°; hydrogen bond O11-H···N8 2.12 Å | 0.084

CO/C(CCCO)=N\CC(=O)O

1: C1-O2-C3-C4 -4°; O2-C3-C4-C5 172°; C3-C4-C5-C6 -72°; C4-C5-C6-O7 -59°; C5-C6-O7-H22 179°; hydrogen bond O12-H···N8 1.89 Å | 0.000
2: C1-O2-C3-C4 -3°; O2-C3-C4-C5 158°; C3-C4-C5-C6 -54°; C4-C5-C6-O7 -32°; C5-C6-O7-H22 103°; hydrogen bond O7-H···O11 2.04 Å | 0.011
3: C1-O2-C3-C4 0°; O2-C3-C4-C5 177°; C3-C4-C5-C6 -75°; C4-C5-C6-O7 -179°; C5-C6-O7-H22 -173°; hydrogen bond O12-H···N8 1.91 Å | 0.075
4: C1-O2-C3-C4 7°; O2-C3-C4-C5 89°; C3-C4-C5-C6 50°; C4-C5-C6-O7 50°; C5-C6-O7-H22 -77°; hydrogen bond O7-H···N8 2.10 Å | 0.088

CO/C(CCCO)=N/CC(F)(F)F

1: C1-O2-C3-C4 177°; O2-C3-C4-C5 -70°; C3-C4-C5-C6 -59°; C4-C5-C6-O7 -60°; C5-C6-O7-H23 168° | 0.000
2: C1-O2-C3-C4 -177°; O2-C3-C4-C5 88°; C3-C4-C5-C6 -53°; C4-C5-C6-O7 -54°; C5-C6-O7-H23 77° | 0.051
3: C1-O2-C3-C4 -180°; O2-C3-C4-C5 66°; C3-C4-C5-C6 60°; C4-C5-C6-O7 58°; C5-C6-O7-H23 174° | 0.051
4: C1-O2-C3-C4 -178°; O2-C3-C4-C5 67°; C3-C4-C5-C6 61°; C4-C5-C6-O7 58°; C5-C6-O7-H23 70° | 0.057
5: C1-O2-C3-C4 -178°; O2-C3-C4-C5 99°; C3-C4-C5-C6 -64°; C4-C5-C6-O7 -65°; C5-C6-O7-H23 169° | 0.106

CO/C(CCCO)=N\CC(F)(F)F

1: C1-O2-C3-C4 1°; O2-C3-C4-C5 -177°; C3-C4-C5-C6 -86°; C4-C5-C6-O7 51°; C5-C6-O7-H23 34°; hydrogen bond O7-H···N8 2.08 Å | 0.000
2: C1-O2-C3-C4 -2°; O2-C3-C4-C5 173°; C3-C4-C5-C6 -74°; C4-C5-C6-O7 -60°; C5-C6-O7-H23 -72° | 0.049
3: C1-O2-C3-C4 -4°; O2-C3-C4-C5 180°; C3-C4-C5-C6 -176°; C4-C5-C6-O7 61°; C5-C6-O7-H23 68° | 0.059
4: C1-O2-C3-C4 6°; O2-C3-C4-C5 -172°; C3-C4-C5-C6 71°; C4-C5-C6-O7 59°; C5-C6-O7-H23 -173° | 0.065
5: C1-O2-C3-C4 16°; O2-C3-C4-C5 79°; C3-C4-C5-C6 -168°; C4-C5-C6-O7 65°; C5-C6-O7-H23 -179° | 0.072

CO/C(CCCO)=N/CCc1ccccc1

1: C1-O2-C3-C4 -179°; O2-C3-C4-C5 89°; C3-C4-C5-C6 -76°; C4-C5-C6-O7 68°; C5-C6-O7-H26 -63° | 0.000
2: C1-O2-C3-C4 -177°; O2-C3-C4-C5 83°; C3-C4-C5-C6 177°; C4-C5-C6-O7 -62°; C5-C6-O7-H26 180° | 0.034
3: C1-O2-C3-C4 176°; O2-C3-C4-C5 -94°; C3-C4-C5-C6 51°; C4-C5-C6-O7 55°; C5-C6-O7-H26 -75° | 0.045
4: C1-O2-C3-C4 179°; O2-C3-C4-C5 13°; C3-C4-C5-C6 173°; C4-C5-C6-O7 -74°; C5-C6-O7-H26 50° | 0.069

CO/C(CCCO)=N\CCc1ccccc1

1: C1-O2-C3-C4 21°; O2-C3-C4-C5 -128°; C3-C4-C5-C6 75°; C4-C5-C6-O7 -52°; C5-C6-O7-H26 -67° | 0.000
2: C1-O2-C3-C4 6°; O2-C3-C4-C5 90°; C3-C4-C5-C6 51°; C4-C5-C6-O7 49°; C5-C6-O7-H26 -75°; hydrogen bond O7-H···N8 2.06 Å | 0.062
3: C1-O2-C3-C4 26°; O2-C3-C4-C5 176°; C3-C4-C5-C6 76°; C4-C5-C6-O7 179°; C5-C6-O7-H26 67° | 0.074
4: C1-O2-C3-C4 2°; O2-C3-C4-C5 165°; C3-C4-C5-C6 -73°; C4-C5-C6-O7 174°; C5-C6-O7-H26 -85° | 0.085